## Reaction thermochemistry, computed (isolated molecules, 298.15 K, ±4 kJ/mol)

reaction: heat of reaction (kJ/mol); Gibbs energy of reaction (kJ/mol)
C=CC(OC(=O)CCN)c1ccc([N+](=O)[O-])cc1 + hydrogen, [H][H] → CCC(OC(=O)CCN)c1ccc([N+](=O)[O-])cc1: -133; -97
C=CC(OC(=O)CCN)c1ccc([N+](=O)[O-])cc1 + methane, C → C=CC(OC=O)c1ccc([N+](=O)[O-])cc1 + CCCN: 49; 37
C=CC(OC(=O)CCc1ccccc1)C1CCC1 + 1,3-butadiene, C=CC=C → O=C(CCc1ccccc1)OC(C1CC=CCC1)C1CCC1: -168; -105
C=CC(OC(=O)CCc1ccccc1)C1CCC1 + water, O → C=CC(O)C1CCC1 + O=C(O)CCc1ccccc1: 21; 9
C=CC(OC(=O)CF)C1CC1 + hydrogen, [H][H] → C=CC(OC(=O)CF)C(C)C: -156; -123
C=CC(OC(=O)CF)C1CC1 + hydrogen bromide, Br → O=C(CF)OC(CCBr)C1CC1: -78; -32
C=CC(OC(=O)CF)c1ccc(OC)cc1 + chlorine, ClCl → C=CC(OC(=O)CF)c1ccc(OC)c(Cl)c1 + hydrogen chloride, Cl: -114; -111
C=CC(OC(=O)CF)c1ccc(OC)cc1 + hydrogen chloride, Cl → COc1ccc(C(OC(=O)CF)C(C)Cl)cc1: -75; -30
C=CC(OC(=O)CF)c1ccncc1 + methane, C → C=CC(OC(C)=O)c1ccncc1 + fluoromethane, CF: 0; -7
C=CC(OC(=O)CF)c1ccncc1 + 1,3-butadiene, C=CC=C → O=C(CF)OC(c1ccncc1)C1CC=CCC1: -176; -114
C=CC(OC(=O)CN(C)C)Oc1ccccc1 + hydrogen, [H][H] → CCC(OC(=O)CN(C)C)Oc1ccccc1: -138; -101
C=CC(OC(=O)CN(C)C)Oc1ccccc1 + water, O → C=CC(O)Oc1ccccc1 + CN(C)CC(=O)O: -3; -10